Computed electron affinities of radicals (isolated molecules, 298.15 K, ±0.6 kcal/mol)

radical	anion	electron affinity (kcal/mol)
C=C[C](N)C(=O)NCOC(C)=O	C=C[C-](N)C(=O)NCOC(C)=O	36.7
C=CC([NH])C(=O)NCOC(C)=O	C=CC([NH-])C(=O)NCOC(C)=O	42.1
C=Cc1cccc(NC(=O)[CH]OC(C)=O)c1	C=Cc1cccc(NC(=O)[CH-]OC(C)=O)c1	44.9
[CH2]C(=O)c1cccc(OCC=C)c1	C=CCOc1cccc(C([CH2-])=O)c1	49.3
[CH2]C(=O)OCNC(=O)C(N)C=C	C=CC(N)C(=O)NCOC([CH2-])=O	54.1
[CH2]C(=O)OCC(=O)Nc1cccc(C=C)c1	C=Cc1cccc(NC(=O)COC([CH2-])=O)c1	61.0
CCC1C[C](C(F)(F)F)C(=O)O1	CCC1C[C-](C(F)(F)F)C(=O)O1	61.6
COCCC(=N)[O]	COCCC(=N)[O-]	67.4
C=Cc1cccc([N]C(=O)COC(C)=O)c1	C=Cc1cccc([N-]C(=O)COC(C)=O)c1	68.6
C=CC(N)C(=O)[N]COC(C)=O	C=CC(N)C(=O)[N-]COC(C)=O	78.0
CC1(C([NH])=O)CCCC(O)(S(=O)(=O)CS(N)(=O)=O)OC1Br	CC1(C([NH-])=O)CCCC(O)(S(=O)(=O)CS(N)(=O)=O)OC1Br	78.2
CC1(C(N)=O)CCCC(O)(S(=O)(=O)[CH]S(N)(=O)=O)OC1Br	CC1(C(N)=O)CCCC(O)(S(=O)(=O)[CH-]S(N)(=O)=O)OC1Br	88.2
CC1(C(N)=O)CCCC(O)(S(=O)(=O)CS([NH])(=O)=O)OC1Br	CC1(C(N)=O)CCCC(O)(S(=O)(=O)CS([NH-])(=O)=O)OC1Br	98.5